Calculated electron affinities of radicals (gas phase, 298.15 K, ±0.6 kcal/mol):

radical: anion | electron affinity (kcal/mol)
C=CCOC(=O)c1cccc([O])c1: C=CCOC(=O)c1cccc([O-])c1 | 60.2